Computed geometry and vibrations (gas phase, Å, at the energy minimum)

O=C(O)c1cnccc1F, C6H4FNO2:

Frequencies (harmonic, cm-1): 28, 135, 209, 247, 349, 378, 401, 543, 556, 557, 624, 659, 733, 764, 803, 851, 869, 970, 1012, 1055, 1128, 1196, 1216, 1268, 1292, 1321, 1398, 1456, 1529, 1620, 1652, 1796, 3187, 3202, 3226, 3763
Zero-point energy: 60.0 kcal/mol
Entropy at 298.15 K (vibrations below 60 cm^-1 counted as 60): 369.8 J/(mol K)
Rotational constants (GHz): 2.313, 1.237, 0.806

14
O=C(O)c1cnccc1F C6H4FNO2
C -0.829 -1.112 0.161
H -1.138 2.812 1.916
N -0.276 -2.050 -0.600
C -1.093 1.100 1.208
H 1.277 -2.479 -1.881
C -0.335 0.189 0.314
O -0.558 2.325 1.316
O -2.098 0.772 1.786
C 0.821 0.498 -0.394
F 1.379 1.700 -0.325
H -1.727 -1.378 0.701
C 0.834 -1.708 -1.263
H 2.320 -0.214 -1.745
C 1.423 -0.455 -1.196

O=C(O)c1cnccc1O, C6H5NO3:

Frequencies (harmonic, cm-1): 89, 146, 241, 244, 366, 394, 440, 527, 563, 563, 597, 677, 742, 772, 783, 824, 856, 880, 964, 1010, 1055, 1125, 1197, 1213, 1268, 1307, 1352, 1406, 1448, 1462, 1526, 1626, 1662, 1755, 3183, 3197, 3222, 3505, 3773
Zero-point energy: 68.6 kcal/mol
Entropy at 298.15 K (vibrations below 60 cm^-1 counted as 60): 364.3 J/(mol K)
Rotational constants (GHz): 2.371, 1.251, 0.819

15
O=C(O)c1cnccc1O C6H5NO3
H -2.130 -0.747 0.643
C -0.062 -0.306 0.291
N -1.961 0.727 -0.775
O 2.152 0.420 -0.320
C -1.436 -0.139 0.079
C 0.466 -1.277 1.248
H 0.006 -2.581 2.487
H 0.938 2.039 -1.929
C 0.284 1.408 -1.347
C 0.828 0.494 -0.445
H -1.528 2.181 -2.166
O -0.468 -1.988 1.890
C -1.089 1.479 -1.470
H 2.343 -0.266 0.350
O 1.655 -1.444 1.463